Computed enthalpies of homolysis (gas phase, 298.15 K, ±0.6 kcal/mol):

COc1cccc(NCS(C)(=O)=O)c1

bond: radicals formed; enthalpy of homolysis (kcal/mol)
C-O: [CH3] + CS(=O)(=O)CNc1cccc([O])c1; 65.3
C-O: C[O] + CS(=O)(=O)CNc1c[c]ccc1; 102.3
C-N: COc1c[c]ccc1 + CS(=O)(=O)C[NH]; 102.1
C-N: COc1cccc([NH])c1 + [CH2]S(C)(=O)=O; 76.3
C-S: [CH2]Nc1cccc(OC)c1 + C[S](=O)=O; 63.7
C-S: COc1cccc(NC[S](=O)=O)c1 + [CH3]; 68.3
C-H: [CH2]Oc1cccc(NCS(C)(=O)=O)c1 + [H]; 97.9
C-H: COc1[c]ccc(NCS(C)(=O)=O)c1 + [H]; 113.7
C-H: COc1c[c]cc(NCS(C)(=O)=O)c1 + [H]; 112.6
C-H: COc1cc[c]c(NCS(C)(=O)=O)c1 + [H]; 113.2
N-H: COc1cccc([N]CS(C)(=O)=O)c1 + [H]; 88.0
C-H: COc1cccc(N[CH]S(C)(=O)=O)c1 + [H]; 87.8
C-H: [CH2]S(=O)(=O)CNc1cccc(OC)c1 + [H]; 104.3
C-H: COc1[c]c(NCS(C)(=O)=O)ccc1 + [H]; 112.6

COc1cccc(NCS)c1

C-O: [CH3] + [O]c1cccc(NCS)c1; 64.4
C-O: C[O] + SCNc1c[c]ccc1; 102.1
C-N: COc1c[c]ccc1 + [NH]CS; 101.2
C-N: COc1cccc([NH])c1 + [CH2]S; 67.9
C-S: [CH2]Nc1cccc(OC)c1 + [SH]; 67.3
C-H: [CH2]Oc1cccc(NCS)c1 + [H]; 97.7
C-H: COc1[c]ccc(NCS)c1 + [H]; 113.7
C-H: COc1c[c]cc(NCS)c1 + [H]; 112.4
C-H: COc1cc[c]c(NCS)c1 + [H]; 113.5
N-H: COc1cccc([N]CS)c1 + [H]; 89.3
C-H: COc1cccc(N[CH]S)c1 + [H]; 89.2
S-H: COc1cccc(NC[S])c1 + [H]; 88.0
C-H: COc1[c]c(NCS)ccc1 + [H]; 113.5

COc1cccc(NC[N+](=O)[O-])c1

C-O: [CH3] + [O]c1cccc(NC[N+](=O)[O-])c1; 65.4
C-O: C[O] + O=[N+]([O-])CNc1c[c]ccc1; 102.3
C-N: COc1c[c]ccc1 + [NH]C[N+](=O)[O-]; 101.8
C-N: COc1cccc([NH])c1 + [CH2][N+](=O)[O-]; 75.6
C-H: [CH2]Oc1cccc(NC[N+](=O)[O-])c1 + [H]; 97.7
C-H: COc1[c]ccc(NC[N+](=O)[O-])c1 + [H]; 113.8
C-H: COc1c[c]cc(NC[N+](=O)[O-])c1 + [H]; 112.6
C-H: COc1cc[c]c(NC[N+](=O)[O-])c1 + [H]; 114.5
N-H: COc1cccc([N]C[N+](=O)[O-])c1 + [H]; 92.6
C-H: COc1cccc(N[CH][N+](=O)[O-])c1 + [H]; 82.8
C-H: COc1[c]c(NC[N+](=O)[O-])ccc1 + [H]; 112.5
C-N: [CH2]Nc1cccc(OC)c1 + O=[N+][O-]; 54.9

COc1cccc(NCc2ccccc2)c1

C-O: [CH3] + [O]c1cccc(NCc2ccccc2)c1; 64.1
C-O: C[O] + [c]1cccc(NCc2ccccc2)c1; 102.1
C-N: COc1c[c]ccc1 + [NH]Cc1ccccc1; 101.5
C-N: COc1cccc([NH])c1 + [CH2]c1ccccc1; 60.9
C-C: [CH2]Nc1cccc(OC)c1 + [c]1ccccc1; 94.2
C-H: [CH2]Oc1cccc(NCc2ccccc2)c1 + [H]; 97.3
C-H: COc1[c]ccc(NCc2ccccc2)c1 + [H]; 113.9
C-H: COc1c[c]cc(NCc2ccccc2)c1 + [H]; 112.4
C-H: COc1cc[c]c(NCc2ccccc2)c1 + [H]; 114.1
N-H: COc1cccc([N]Cc2ccccc2)c1 + [H]; 89.0
C-H: COc1cccc(N[CH]c2ccccc2)c1 + [H]; 80.4
C-H: COc1cccc(NCc2[c]cccc2)c1 + [H]; 112.4
C-H: COc1cccc(NCc2c[c]ccc2)c1 + [H]; 112.5
C-H: COc1cccc(NCc2cc[c]cc2)c1 + [H]; 112.9
C-H: COc1[c]c(NCc2ccccc2)ccc1 + [H]; 111.8

CS(=O)(=O)CNc1cccc(Br)c1

C-S: [CH3] + O=[S](=O)CNc1cccc(Br)c1; 68.8
C-S: C[S](=O)=O + [CH2]Nc1cccc(Br)c1; 63.2
C-N: [CH2]S(C)(=O)=O + [NH]c1cccc(Br)c1; 77.0
C-N: CS(=O)(=O)C[NH] + Brc1c[c]ccc1; 101.8
C-Br: CS(=O)(=O)CNc1c[c]ccc1 + [Br]; 82.0
C-H: [CH2]S(=O)(=O)CNc1cccc(Br)c1 + [H]; 104.3
C-H: CS(=O)(=O)[CH]Nc1cccc(Br)c1 + [H]; 88.1
N-H: CS(=O)(=O)C[N]c1cccc(Br)c1 + [H]; 89.7
C-H: CS(=O)(=O)CNc1[c]ccc(Br)c1 + [H]; 112.9
C-H: CS(=O)(=O)CNc1c[c]cc(Br)c1 + [H]; 112.9
C-H: CS(=O)(=O)CNc1cc[c]c(Br)c1 + [H]; 115.2
C-H: CS(=O)(=O)CNc1[c]c(Br)ccc1 + [H]; 113.2

CS(=O)(=O)CNc1cccc(C#N)c1

C-S: [CH3] + N#Cc1cccc(NC[S](=O)=O)c1; 69.1
C-S: C[S](=O)=O + [CH2]Nc1cccc(C#N)c1; 62.6
C-N: [CH2]S(C)(=O)=O + N#Cc1cccc([NH])c1; 77.3
C-N: CS(=O)(=O)C[NH] + N#Cc1c[c]ccc1; 101.9
C-C: CS(=O)(=O)CNc1c[c]ccc1 + [C]#N; 133.1
C-H: [CH2]S(=O)(=O)CNc1cccc(C#N)c1 + [H]; 104.3
C-H: CS(=O)(=O)[CH]Nc1cccc(C#N)c1 + [H]; 88.2
N-H: CS(=O)(=O)C[N]c1cccc(C#N)c1 + [H]; 90.0
C-H: CS(=O)(=O)CNc1[c]ccc(C#N)c1 + [H]; 112.6
C-H: CS(=O)(=O)CNc1c[c]cc(C#N)c1 + [H]; 113.5
C-H: CS(=O)(=O)CNc1cc[c]c(C#N)c1 + [H]; 115.7
C-H: CS(=O)(=O)CNc1[c]c(C#N)ccc1 + [H]; 113.7